Computed bond dissociation enthalpies (gas phase, 298.15 K, some bonds left out, ±0.6 kcal/mol):

O=C(OC[N+](=O)[O-])C(O)S

bond: radicals formed, bond dissociation enthalpy (kcal/mol)
- C-O: O=[C]C(O)S + [O]C[N+](=O)[O-], 98.8
- C-C: O=[C]OC[N+](=O)[O-] + O[CH]S, 87.5
- C-O: O=C([CH]S)OC[N+](=O)[O-] + [OH], 78.6
- C-S: O=C([CH]O)OC[N+](=O)[O-] + [SH], 57.9
- C-H: O=C(O[CH][N+](=O)[O-])C(O)S + [H], 100.1
- C-H: O=C(OC[N+](=O)[O-])[C](O)S + [H], 81.2
- O-H: [O]C(S)C(=O)OC[N+](=O)[O-] + [H], 106.6
- S-H: O=C(OC[N+](=O)[O-])C(O)[S] + [H], 88.8
- C-N: [CH2]OC(=O)C(O)S + O=[N+][O-], 57.9

O=C(OC[N+](=O)[O-])C(O)[N+](=O)[O-]

- C-O: O=[C]C(O)[N+](=O)[O-] + [O]C[N+](=O)[O-], 98.5
- C-O: [O]C(=O)C(O)[N+](=O)[O-] + [CH2][N+](=O)[O-], 89.8
- C-C: O=[C]OC[N+](=O)[O-] + O=[N+]([O-])[CH]O, 77.2
- C-O: O=C([CH][N+](=O)[O-])OC[N+](=O)[O-] + [OH], 96.0
- C-H: O=C(O[CH][N+](=O)[O-])C(O)[N+](=O)[O-] + [H], 101.3
- C-H: O=C(OC[N+](=O)[O-])[C](O)[N+](=O)[O-] + [H], 88.3
- O-H: [O]C(C(=O)OC[N+](=O)[O-])[N+](=O)[O-] + [H], 111.9
- C-N: [CH2]OC(=O)C(O)[N+](=O)[O-] + O=[N+][O-], 57.2
- C-N: O=C([CH]O)OC[N+](=O)[O-] + O=[N+][O-], 40.9

O=C(OC[N+](=O)[O-])C(O)c1ccccc1

- C-O: O=[C]C(O)c1ccccc1 + [O]C[N+](=O)[O-], 99.9
- C-C: O=[C]OC[N+](=O)[O-] + O[CH]c1ccccc1, 80.7
- C-O: O=C([CH]c1ccccc1)OC[N+](=O)[O-] + [OH], 78.1
- C-C: O=C([CH]O)OC[N+](=O)[O-] + [c]1ccccc1, 86.8
- C-H: O=C(O[CH][N+](=O)[O-])C(O)c1ccccc1 + [H], 100.5
- C-H: O=C(OC[N+](=O)[O-])[C](O)c1ccccc1 + [H], 76.1
- O-H: [O]C(C(=O)OC[N+](=O)[O-])c1ccccc1 + [H], 109.7
- C-H: O=C(OC[N+](=O)[O-])C(O)c1[c]cccc1 + [H], 113.2
- C-H: O=C(OC[N+](=O)[O-])C(O)c1c[c]ccc1 + [H], 112.9
- C-H: O=C(OC[N+](=O)[O-])C(O)c1cc[c]cc1 + [H], 113.0
- C-N: [CH2]OC(=O)C(O)c1ccccc1 + O=[N+][O-], 58.4

O=C(OCc1ccccc1)C(O)C1CC1

- C-O: O=[C]C(O)C1CC1 + [O]Cc1ccccc1, 102.1
- C-C: [CH2]OC(=O)C(O)C1CC1 + [c]1ccccc1, 102.4
- C-C: O=[C]OCc1ccccc1 + O[CH]C1CC1, 89.2
- C-O: O=C([CH]C1CC1)OCc1ccccc1 + [OH], 87.0
- C-C: O=C([CH]O)OCc1ccccc1 + [CH]1CC1, 85.3
- C-H: O=C(O[CH]c1ccccc1)C(O)C1CC1 + [H], 86.8
- C-H: O=C(OCc1[c]cccc1)C(O)C1CC1 + [H], 112.5
- C-H: O=C(OCc1c[c]ccc1)C(O)C1CC1 + [H], 112.4
- C-H: O=C(OCc1cc[c]cc1)C(O)C1CC1 + [H], 112.5
- C-H: O=C(OCc1ccccc1)[C](O)C1CC1 + [H], 80.7
- O-H: [O]C(C(=O)OCc1ccccc1)C1CC1 + [H], 110.8
- C-H: O=C(OCc1ccccc1)C(O)[C]1CC1 + [H], 107.5
- C-H: O=C(OCc1ccccc1)C(O)C1[CH]C1 + [H], 109.6

O=C(OCc1ccccc1)C(O)Cl

- C-O: O=[C]C(O)Cl + [O]Cc1ccccc1, 102.8
- C-C: [CH2]OC(=O)C(O)Cl + [c]1ccccc1, 103.0
- C-C: O=[C]OCc1ccccc1 + O[CH]Cl, 87.9
- C-O: O=C([CH]Cl)OCc1ccccc1 + [OH], 91.2
- C-Cl: O=C([CH]O)OCc1ccccc1 + [Cl], 69.7
- C-H: O=C(O[CH]c1ccccc1)C(O)Cl + [H], 87.4
- C-H: O=C(OCc1[c]cccc1)C(O)Cl + [H], 113.0
- C-H: O=C(OCc1c[c]ccc1)C(O)Cl + [H], 112.9
- C-H: O=C(OCc1cc[c]cc1)C(O)Cl + [H], 112.9
- C-H: O=C(OCc1ccccc1)[C](O)Cl + [H], 89.3
- O-H: [O]C(Cl)C(=O)OCc1ccccc1 + [H], 110.7

O=C(OCc1ccccc1)C(O)O

- C-O: O=[C]C(O)O + [O]Cc1ccccc1, 101.3
- C-C: [CH2]OC(=O)C(O)O + [c]1ccccc1, 102.3
- C-C: O=[C]OCc1ccccc1 + O[CH]O, 90.1
- C-O: O=C([CH]O)OCc1ccccc1 + [OH], 84.6
- C-H: O=C(O[CH]c1ccccc1)C(O)O + [H], 87.4
- C-H: O=C(OCc1[c]cccc1)C(O)O + [H], 113.3
- C-H: O=C(OCc1c[c]ccc1)C(O)O + [H], 112.9
- C-H: O=C(OCc1cc[c]cc1)C(O)O + [H], 112.8
- C-H: O=C(OCc1ccccc1)[C](O)O + [H], 82.5
- O-H: [O]C(O)C(=O)OCc1ccccc1 + [H], 106.5

O=C(OCc1ccccc1)C(O)[N+](=O)[O-]

- C-O: O=[C]C(O)[N+](=O)[O-] + [O]Cc1ccccc1, 103.1
- C-O: [O]C(=O)C(O)[N+](=O)[O-] + [CH2]c1ccccc1, 82.4
- C-C: [CH2]OC(=O)C(O)[N+](=O)[O-] + [c]1ccccc1, 103.8
- C-C: O=[C]OCc1ccccc1 + O=[N+]([O-])[CH]O, 76.8
- C-O: O=C([CH][N+](=O)[O-])OCc1ccccc1 + [OH], 97.5
- C-H: O=C(O[CH]c1ccccc1)C(O)[N+](=O)[O-] + [H], 87.9
- C-H: O=C(OCc1[c]cccc1)C(O)[N+](=O)[O-] + [H], 113.3
- C-H: O=C(OCc1c[c]ccc1)C(O)[N+](=O)[O-] + [H], 113.1
- C-H: O=C(OCc1cc[c]cc1)C(O)[N+](=O)[O-] + [H], 113.0
- C-H: O=C(OCc1ccccc1)[C](O)[N+](=O)[O-] + [H], 91.1
- O-H: [O]C(C(=O)OCc1ccccc1)[N+](=O)[O-] + [H], 111.1
- C-N: O=C([CH]O)OCc1ccccc1 + O=[N+][O-], 44.1

O=CC(O)C(=O)OCBr

- C-C: [CH]=O + O=C([CH]O)OCBr, 65.1
- C-O: O=C[CH]C(=O)OCBr + [OH], 88.9
- C-C: O=C[CH]O + O=[C]OCBr, 70.4
- C-O: O=[C]C(O)C=O + [O]CBr, 95.2
- C-O: [O]C(=O)C(O)C=O + [CH2]Br, 87.8
- C-Br: [CH2]OC(=O)C(O)C=O + [Br], 68.0
- C-H: O=[C]C(O)C(=O)OCBr + [H], 91.0
- C-H: O=C[C](O)C(=O)OCBr + [H], 75.8
- O-H: [O]C(C=O)C(=O)OCBr + [H], 110.0
- C-H: O=CC(O)C(=O)O[CH]Br + [H], 100.0